# Bond lengths and angles of C=C(C)COCOCC(C)(C)C, calculated (gas phase, atoms numbered as in the SMILES, hydrogens last)

{"bond": "C1=C2", "length_angstrom": 1.333}
{"bond": "C2-C3", "length_angstrom": 1.498}
{"bond": "C2-C4", "length_angstrom": 1.496}
{"bond": "C4-O5", "length_angstrom": 1.424}
{"bond": "O5-C6", "length_angstrom": 1.398}
{"bond": "C6-O7", "length_angstrom": 1.396}
{"bond": "O7-C8", "length_angstrom": 1.421}
{"bond": "C8-C9", "length_angstrom": 1.521}
{"bond": "C9-C10", "length_angstrom": 1.527}
{"bond": "C9-C11", "length_angstrom": 1.526}
{"bond": "C9-C12", "length_angstrom": 1.526}

{"angle": "C1-C2-C3", "value_degrees": 123.2}
{"angle": "C1-C2-C4", "value_degrees": 120.9}
{"angle": "C3-C2-C4", "value_degrees": 115.9}
{"angle": "C2-C4-O5", "value_degrees": 108.7}
{"angle": "C4-O5-C6", "value_degrees": 112.4}
{"angle": "O5-C6-O7", "value_degrees": 113.2}
{"angle": "C6-O7-C8", "value_degrees": 112.7}
{"angle": "O7-C8-C9", "value_degrees": 109.6}
{"angle": "C8-C9-C10", "value_degrees": 109.6}
{"angle": "C8-C9-C11", "value_degrees": 107.7}
{"angle": "C8-C9-C12", "value_degrees": 110.0}
{"angle": "C10-C9-C11", "value_degrees": 109.7}
{"angle": "C10-C9-C12", "value_degrees": 110.0}
{"angle": "C11-C9-C12", "value_degrees": 109.8}